A distorted molecule: calculated positions (Å) and forces (kcal/mol/Å, ±0.2); atoms in the order of the SMILES, hydrogens last

C[Si](C)(C)[C@H]1[C@H]2C=CC=C[C@H]21

Energy above the relaxed shape: 148.4 kcal/mol

| atom | x (Å) | y (Å) | z (Å) | Fx (kcal/mol/Å) | Fy (kcal/mol/Å) | Fz (kcal/mol/Å) |
| --- | --- | --- | --- | --- | --- | --- |
| C1 | 0.029 | 2.104 | -0.317 | 311.8 | 0.9 | 313.5 |
| Si2 | 0.171 | 0.522 | 1.106 | -16.3 | 108.1 | -30.2 |
| C3 | -1.544 | 0.418 | 1.737 | -30.7 | 57.8 | -17.6 |
| C4 | 1.363 | 1.123 | 2.466 | -135.2 | -4.7 | 9.6 |
| C5 | 0.830 | -0.993 | 0.477 | -62.0 | 59.4 | -119.4 |
| C6 | 0.173 | -2.037 | -0.249 | -131.5 | 85.3 | -103.3 |
| C7 | -1.319 | -1.790 | -0.961 | 173.1 | 96.1 | -77.8 |
| C8 | -1.326 | -0.918 | -2.106 | -74.1 | -42.2 | 89.2 |
| C9 | -0.189 | -0.203 | -2.498 | -76.9 | 61.3 | -147.9 |
| C10 | 0.995 | -0.518 | -2.116 | 56.1 | 62.8 | -87.4 |
| C11 | 1.280 | -1.264 | -1.075 | -1.7 | -112.4 | 185.5 |
| H12 | 1.157 | 2.133 | -0.668 | -51.5 | 0.9 | 4.5 |
| H13 | -0.069 | 3.016 | 0.295 | -6.7 | -8.5 | -6.2 |
| H14 | -0.532 | 2.022 | -0.959 | -237.9 | -35.9 | -273.4 |
| H15 | -2.315 | 0.312 | 0.945 | 13.8 | -4.5 | 9.2 |
| H16 | -1.711 | -0.253 | 2.492 | -9.2 | -54.5 | 38.4 |
| H17 | -1.844 | 1.358 | 2.282 | 13.7 | -8.8 | -18.4 |
| H18 | 0.996 | 2.029 | 2.942 | -10.9 | -1.0 | 2.4 |
| H19 | 1.288 | 0.335 | 3.159 | 21.0 | -20.7 | 25.5 |
| H20 | 2.205 | 1.409 | 2.073 | 119.5 | 15.1 | -42.6 |
| H21 | 1.399 | -1.443 | 1.087 | 113.4 | -64.2 | 102.1 |
| H22 | 0.194 | -2.958 | 0.127 | 18.9 | -86.3 | 23.9 |
| H23 | -2.136 | -2.179 | -0.591 | -92.1 | -54.7 | 38.1 |
| H24 | -2.345 | -0.714 | -2.547 | 32.0 | -4.6 | 7.2 |
| H25 | -0.283 | 0.448 | -3.639 | 4.5 | -42.7 | 85.8 |
| H26 | 1.794 | -0.226 | -2.771 | 12.2 | 6.6 | 1.5 |
| H27 | 2.103 | -1.888 | -0.991 | 46.6 | -8.6 | -12.3 |

Bond to hydrogen, length, relaxed length, force on H away from its neighbour:
C1–H12 1.182 1.089 -50.5
C1–H13 1.103 1.092 -9.9
C1–H14 0.857 1.089 364.2
C3–H15 1.110 1.090 -15.7
C3–H16 1.024 1.092 65.5
C3–H17 1.127 1.092 -19.9
C4–H18 1.087 1.091 3.9
C4–H19 1.052 1.092 30.8
C4–H20 0.972 1.091 125.2
C5–H21 0.948 1.086 164.3
C6–H22 0.995 1.080 89.3
C7–H23 0.978 1.083 113.2
C8–H24 1.129 1.081 -32.5
C9–H25 1.317 1.082 -95.8
C10–H26 1.074 1.083 10.0
C11–H27 1.036 1.081 41.2